**Conformers (computed, isolated molecules, atoms numbered as in the SMILES, hydrogens last, from a machine-learned potential, ±0.4 kJ/mol)**

O/N=C/O/N=C\c1nnc(O)cc1F

| conformer | shape | ΔE (kJ/mol) |
| --- | --- | --- |
| 1 | H15-O1-N2-C3 180°; N2-C3-O4-N5 -178°; C3-O4-N5-C6 177°; N5-C6-C7-N8 133°; N9-C10-O11-H18 0° | 0.0 |
| 2 | H15-O1-N2-C3 180°; N2-C3-O4-N5 18°; C3-O4-N5-C6 -156°; N5-C6-C7-N8 -134°; N9-C10-O11-H18 0° | 8.1 |
| 3 | H15-O1-N2-C3 -180°; N2-C3-O4-N5 -179°; C3-O4-N5-C6 -180°; N5-C6-C7-N8 -1°; N9-C10-O11-H18 0° | 12.1 |

C(#CC1CCCCC1)c1ccc2c(c1)CCN2

| conformer | shape | ΔE (kJ/mol) |
| --- | --- | --- |
| 1 | C2 on C3 equatorial | 0.0 |
| 2 | differs in other angles | 25.7 |
| 3 | differs in other angles | 25.7 |
| 4 | differs in other angles | 25.7 |
| 5 | differs in other angles | 26.0 |

CCOc1oc(S)c(Cl)c1CCc1conn1

| conformer | shape | ΔE (kJ/mol) |
| --- | --- | --- |
| 1 | C1-C2-O3-C4 -172°; C2-O3-C4-O5 -52°; O5-C6-S7-H23 -80°; C8-C10-C11-C12 76°; C10-C11-C12-C13 61° | 0.0 |
| 2 | C1-C2-O3-C4 -172°; C2-O3-C4-O5 -26°; O5-C6-S7-H23 86°; C8-C10-C11-C12 87°; C10-C11-C12-C13 64° | 4.0 |
| 3 | C1-C2-O3-C4 66°; C2-O3-C4-O5 40°; O5-C6-S7-H23 -87°; C8-C10-C11-C12 87°; C10-C11-C12-C13 64° | 6.0 |
| 4 | C1-C2-O3-C4 174°; C2-O3-C4-O5 25°; O5-C6-S7-H23 -89°; C8-C10-C11-C12 92°; C10-C11-C12-C13 -64° | 8.6 |
| 5 | C1-C2-O3-C4 175°; C2-O3-C4-O5 43°; O5-C6-S7-H23 -90°; C8-C10-C11-C12 76°; C10-C11-C12-C13 -178° | 11.4 |

CC(=O)OOCc1ccncc1

| conformer | shape | ΔE (kJ/mol) |
| --- | --- | --- |
| 1 | C1-C2-O4-O5 -180°; C2-O4-O5-C6 129°; O4-O5-C6-C7 -68°; O5-C6-C7-C8 146° | 0.0 |
| 2 | C1-C2-O4-O5 178°; C2-O4-O5-C6 86°; O4-O5-C6-C7 62°; O5-C6-C7-C8 -142° | 2.0 |
| 3 | C1-C2-O4-O5 -177°; C2-O4-O5-C6 -90°; O4-O5-C6-C7 172°; O5-C6-C7-C8 120° | 2.3 |
| 4 | C1-C2-O4-O5 2°; C2-O4-O5-C6 120°; O4-O5-C6-C7 -73°; O5-C6-C7-C8 89° | 6.0 |

Cc1ccc(C[C@@H](CC=O)C(C)C)cc1

| conformer | shape | ΔE (kJ/mol) |
| --- | --- | --- |
| 1 | C4-C5-C6-C7 107°; C5-C6-C7-C8 170°; C6-C7-C8-C9 -74°; C7-C8-C9-O10 -6°; C6-C7-C11-C12 -70° | 0.0 |
| 2 | C4-C5-C6-C7 -112°; C5-C6-C7-C8 65°; C6-C7-C8-C9 -161°; C7-C8-C9-O10 6°; C6-C7-C11-C12 74° | 1.5 |
| 3 | C4-C5-C6-C7 106°; C5-C6-C7-C8 173°; C6-C7-C8-C9 -70°; C7-C8-C9-O10 119°; C6-C7-C11-C12 166° | 3.1 |
| 4 | C4-C5-C6-C7 -118°; C5-C6-C7-C8 55°; C6-C7-C8-C9 -142°; C7-C8-C9-O10 10°; C6-C7-C11-C12 -179° | 5.2 |
| 5 | C4-C5-C6-C7 71°; C5-C6-C7-C8 74°; C6-C7-C8-C9 -69°; C7-C8-C9-O10 143°; C6-C7-C11-C12 69° | 5.6 |

COC(=O)COC(=O)NCc1nnn[nH]1

| conformer | shape | ΔE (kJ/mol) |
| --- | --- | --- |
| 1 | C1-O2-C3-O4 0°; O2-C3-C5-O6 -173°; C3-C5-O6-C7 77°; C5-O6-C7-O8 7°; O6-C7-N9-C10 14°; hydrogen bond N15-H···O4 1.86 Å | 0.0 |
| 2 | C1-O2-C3-O4 2°; O2-C3-C5-O6 -177°; C3-C5-O6-C7 -67°; C5-O6-C7-O8 -14°; O6-C7-N9-C10 -165°; hydrogen bond N15-H···O4 1.94 Å | 0.1 |
| 3 | C1-O2-C3-O4 3°; O2-C3-C5-O6 14°; C3-C5-O6-C7 77°; C5-O6-C7-O8 1°; O6-C7-N9-C10 11° | 11.2 |
| 4 | C1-O2-C3-O4 0°; O2-C3-C5-O6 -179°; C3-C5-O6-C7 -179°; C5-O6-C7-O8 2°; O6-C7-N9-C10 179°; hydrogen bond N15-H···O8 2.12 Å | 16.2 |